## Geometry (calculated, isolated molecules, Å, at the energy minimum)

### C=CC(C=C)O/C=C\S, C7H10OS

19
C=CC(C=C)O/C=C\S C7H10OS
H -1.9968 1.1323 -1.1563
C -0.7530 -0.1724 0.0919
H -2.8800 -1.7196 0.8389
S 3.6688 0.0008 0.5147
O 0.6223 -0.3205 0.4357
H 2.7714 1.5891 2.0986
H -0.6363 -1.9002 -1.2527
C 2.4185 0.8503 1.3971
C 1.1078 0.6448 1.2653
C -1.2199 -1.4941 -0.4352
H -0.2006 2.3144 -2.2935
H 1.0607 1.3480 -1.3440
H 2.8400 -0.8334 -0.1223
C -0.9597 0.9123 -0.9302
H -1.3227 0.0689 0.9970
C 0.0216 1.5574 -1.5559
H 0.3789 1.2109 1.8311
H -2.6242 -3.0626 -0.4035
C -2.2967 -2.1264 0.0234

Rotational constants (GHz): 2.316, 0.719, 0.632

### N[C@H](CCO)c1cc(S(=O)(=O)C/C=N\O)ccc1C(F)(F)F, C12H15F3N2O4S

37
N[C@H](CCO)c1cc(S(=O)(=O)C/C=N\O)ccc1C(F)(F)F C12H15F3N2O4S
C 0.6966 0.0768 -1.9402
H -2.4290 0.3492 3.1373
H -2.9848 2.9801 2.3853
O 0.7817 -0.2844 -4.5169
C 0.5353 0.6524 0.4008
H -2.2211 1.3615 0.6388
C -0.3495 0.8660 1.6198
N -0.9250 -2.7653 -0.8117
H -1.5678 2.5736 3.3512
N -0.8553 -0.4121 2.1500
H -0.8751 -2.4857 -4.0761
H -0.0847 -0.9615 2.5096
C 1.9366 0.6151 0.4517
H 0.5687 -2.6327 -3.0346
H 3.7769 0.3317 -0.6103
C -1.5163 1.8120 1.3411
O 0.4595 -2.9482 -0.7385
H 2.6553 -0.1752 -2.7761
F 3.9761 0.7351 1.6349
C -1.2946 -2.3930 -1.9768
C 2.0828 0.0531 -1.8892
C -0.0692 0.3905 -0.8273
H -1.1447 0.4175 -0.9263
H -1.1251 2.7201 0.8772
H -1.2816 -0.9550 1.4053
O -1.4166 0.2177 -3.4484
C -2.2751 2.1847 2.6079
C -0.4020 -2.1596 -3.1494
O -3.0239 1.1118 3.1389
F 2.4275 2.1028 2.2197
S -0.1285 -0.4090 -3.4204
H 0.2359 1.3159 2.4182
H 0.5772 -3.2859 0.1526
C 2.6556 0.8701 1.7509
F 2.2603 0.0093 2.7065
H -2.3564 -2.2161 -2.0752
C 2.7004 0.3367 -0.6800

Rotational constants (GHz): 0.328, 0.193, 0.154

### C=CC[Si](C)(C)NNc1nncc(P(C)C)n1, C10H20N5PSi

37
C=CC[Si](C)(C)NNc1nncc(P(C)C)n1 C10H20N5PSi
C -1.2087 -2.9892 -0.5167
N 0.0334 -2.7993 -0.9211
H -3.8975 -4.3020 -0.8022
N 0.5194 -1.5582 -0.9738
C 4.3500 0.8936 -0.8329
H 1.6233 -0.3221 1.8721
C 2.6656 2.6773 1.0091
H -5.4371 -3.4552 -0.7795
H 1.6565 0.4881 -1.9164
C -4.5265 -0.6133 -0.1494
H -1.5415 -4.0162 -0.4774
C 0.4423 3.8320 1.1628
H 3.4407 2.6963 1.7820
H 3.3606 -0.2577 2.1659
H -4.1262 0.2056 0.4428
H -0.5207 3.9563 1.6370
P -3.7681 -2.1836 0.4032
C 2.6008 -0.3513 1.3878
H -4.1692 -2.9397 -1.9110
C -0.2930 -0.5663 -0.5901
H 2.7071 -1.3258 0.9118
N 0.2116 0.6899 -0.5632
H -0.4457 1.4489 -0.5104
H 0.6688 4.4642 0.3136
N -1.5893 -0.6778 -0.2238
C -2.0567 -1.9115 -0.1840
H 2.9071 3.4557 0.2811
C 1.3264 2.9411 1.6166
H -4.3299 -0.4163 -1.2028
H 4.4226 -0.0686 -1.3412
H 5.2137 0.9864 -0.1732
H 1.0546 2.3333 2.4740
Si 2.7669 1.0155 0.1354
C -4.3634 -3.3244 -0.9101
N 1.4869 0.9851 -1.0522
H -5.6013 -0.6741 0.0184
H 4.4165 1.6831 -1.5822

Rotational constants (GHz): 0.730, 0.189, 0.162

### C1CCN[C@H]2CCCCCO[C@@H]2CC1, C12H23NO

37
C1CCN[C@H]2CCCCCO[C@@H]2CC1 C12H23NO
H 1.4944 0.4098 -0.4525
H -3.0362 2.1214 -1.0998
H -1.1573 -0.9689 -2.5142
C 0.4342 -2.2098 -1.8137
C 0.5026 1.2596 1.2399
C -0.7257 1.0655 2.1405
H 2.9025 -0.6798 0.6284
H 3.4873 -2.8775 -0.2136
H 2.4732 -1.8938 1.8330
H 1.4188 1.2574 1.8333
C -2.0798 2.7369 0.7002
H 2.3855 -2.9737 -2.2881
O 0.8889 -1.0782 0.8539
H 0.2184 -2.7528 -2.7355
H 0.4147 -0.1951 -2.5856
C -0.2223 -0.8337 -1.9628
H -1.4266 1.1498 -2.0765
H -0.4151 0.9146 3.1744
N -1.1822 1.2156 -1.1005
C 2.2325 -1.5204 0.8362
H -1.2954 -0.6544 -0.1201
H -2.6395 1.9022 2.6005
C 2.4260 -2.6151 -0.1943
H 1.8853 -3.5071 0.1313
H -1.2326 0.1414 1.8596
H 0.4625 2.2198 0.7275
C -2.3660 1.6756 -0.3639
H -1.2869 3.3765 0.3105
H -1.3351 3.0616 2.6776
C -1.7237 2.2214 2.0967
H -0.0590 -2.7612 -1.0117
C 1.9621 -2.2398 -1.6008
C 0.6458 0.1632 0.1957
C -0.5789 -0.0540 -0.6962
H -2.9071 0.8298 0.0824
H -2.9635 3.3720 0.7981
H 2.3984 -1.2789 -1.8896

Rotational constants (GHz): 1.291, 0.461, 0.365